# Conformers (computed, gas phase, atoms numbered as in the SMILES, hydrogens last, ±0.1 kcal/mol)

## O/N=C/[C@H]1C[C@@H]2CCSC[C@H]2C1

conformer: shape | relative energy (kcal/mol)
1: H13-O1-N2-C3 180°; N2-C3-C4-C5 125°; C5 on C6 equatorial; C12 on C11 equatorial | 0.00
2: H13-O1-N2-C3 179°; N2-C3-C4-C5 -115°; C5 on C6 equatorial; C12 on C11 equatorial | 0.41
3: H13-O1-N2-C3 -179°; N2-C3-C4-C5 0°; C5 on C6 equatorial; C12 on C11 equatorial | 0.51
4: H13-O1-N2-C3 180°; N2-C3-C4-C5 124° | 6.05
5: H13-O1-N2-C3 180°; N2-C3-C4-C5 -118° | 6.41

## O/N=C/[C@H]1C[C@@H]2CCSC[C@@H]2C1

1: H13-O1-N2-C3 180°; N2-C3-C4-C5 117°; C5 on C6 equatorial; C12 on C11 axial | 0.00
2: H13-O1-N2-C3 180°; N2-C3-C4-C5 -118°; C5 on C6 equatorial; C12 on C11 axial | 0.74
3: H13-O1-N2-C3 180°; N2-C3-C4-C5 -112° | 2.08
4: H13-O1-N2-C3 -180°; N2-C3-C4-C5 124° | 2.37

## CC[C@H]1C[C@H]2[C@H]([C@@H](N)CC2(Cl)Cl)[C@H](C(C)C)CN1

1: C1-C2-C3-C4 60°; C6-C7-N8-H30 50°; C6-C13-C14-C15 51°; hydrogen bond N8-H···N18 2.17 Å | 0.00
2: C1-C2-C3-C4 63°; C6-C7-N8-H30 172°; C6-C13-C14-C15 176° | 0.28
3: C1-C2-C3-C4 169°; C6-C7-N8-H30 -84°; C6-C13-C14-C15 -60°; hydrogen bond N8-H···N18 2.15 Å | 1.16
4: C1-C2-C3-C4 60°; C6-C7-N8-H30 169°; C6-C13-C14-C15 51° | 1.56
5: C1-C2-C3-C4 173°; C6-C7-N8-H30 78°; C6-C13-C14-C15 176° | 1.76

## CC[C@H]1C[C@@H]2[C@H]([C@H](N)CC2(Cl)Cl)[C@@H](C(C)C)CN1

1: C1-C2-C3-C4 173°; C6-C7-N8-H30 178°; C6-C13-C14-C15 71° | 0.00
2: C1-C2-C3-C4 59°; C6-C7-N8-H30 178°; C6-C13-C14-C15 -164° | 0.18
3: C1-C2-C3-C4 168°; C6-C7-N8-H30 -65°; C6-C13-C14-C15 73° | 0.36
4: C1-C2-C3-C4 59°; C6-C7-N8-H30 -58°; C6-C13-C14-C15 -166° | 0.98
5: C1-C2-C3-C4 -69°; C6-C7-N8-H30 178°; C6-C13-C14-C15 71° | 1.60

## CC(C)N1CCC(C(C)(C)C)CC1

1: C1-C2-N4-C5 72°; C6-C7-C8-C9 63°; C2 on N4 equatorial; C8 on C7 equatorial | 0.00
2: C1-C2-N4-C5 -180°; C6-C7-C8-C9 62°; C2 on N4 equatorial; C8 on C7 equatorial | 0.47
3: C1-C2-N4-C5 75°; C6-C7-C8-C9 -168° | 5.41
4: C1-C2-N4-C5 179°; C6-C7-C8-C9 71° | 5.49

## O=C(CC1CC1)SCc1cccs1

1: O1-C2-C3-C4 -72°; C2-C3-C4-C5 -153°; O1-C2-S7-C8 5°; C2-S7-C8-C9 82°; S7-C8-C9-C10 -96° | 0.00
2: O1-C2-C3-C4 -75°; C2-C3-C4-C5 45°; O1-C2-S7-C8 8°; C2-S7-C8-C9 79°; S7-C8-C9-C10 -97° | 0.47
3: O1-C2-C3-C4 -74°; C2-C3-C4-C5 44°; O1-C2-S7-C8 6°; C2-S7-C8-C9 83°; S7-C8-C9-C10 -90° | 0.51
4: O1-C2-C3-C4 -67°; C2-C3-C4-C5 -83°; O1-C2-S7-C8 0°; C2-S7-C8-C9 -175°; S7-C8-C9-C10 -102° | 1.32
5: O1-C2-C3-C4 92°; C2-C3-C4-C5 -75°; O1-C2-S7-C8 -3°; C2-S7-C8-C9 -174°; S7-C8-C9-C10 -105° | 1.63